Acidities, computed (gas phase, 298.15 K, ±0.4 kcal/mol)

CNC(=O)CCO

ion formed      atom  deprotonation enthalpy (kcal/mol)
C[N-]C(=O)CCO   N     351.9
CNC(=O)[CH-]CO  C     369.5

CNC(=O)CCOC

ion formed       atom  deprotonation enthalpy (kcal/mol)
C[N-]C(=O)CCOC   N     359.6
CNC(=O)[CH-]COC  C     370.7